Reaction energies (calculated, gas phase, 298.15 K, machine-learned potential, ±3 kJ/mol)

| reaction | type | reaction enthalpy (kJ/mol) | ΔG (kJ/mol) |
| --- | --- | --- | --- |
| CCc1nc(O)cs1 + chlorine, ClCl -> CCc1nc(O)c(Cl)s1 + hydrogen chloride, Cl | chlorination of the aromatic ring | -98 | -97 |
| CCc1nc(O)cs1 + methane, C -> ethane, CC + Cc1nc(O)cs1 | exchange of groups with methane | 12 | 7 |
| CCc1nc(O)cs1 + chlorine, ClCl -> Oc1csc(CCCl)n1 + hydrogen chloride, Cl | chlorination of a saturated carbon | -117 | -114 |
| CCc1nc(O)cs1 + nitric acid, O[N+](=O)[O-] -> CCc1nc(O)c([N+](=O)[O-])s1 + water, O | nitration of the aromatic ring with nitric acid | -123 | -114 |
| C=Cc1cccc(NCBr)c1 + chlorine, ClCl -> C=Cc1cccc(NCBr)c1Cl + hydrogen chloride, Cl | chlorination of the aromatic ring | -122 | -118 |
| C=Cc1cccc(NCBr)c1 + 1,3-butadiene, C=CC=C -> BrCNc1cccc(C2CC=CCC2)c1 | Diels-Alder reaction with 1,3-butadiene | -158 | -94 |
| C=Cc1cccc(NCBr)c1 + bromine, BrBr -> BrCNc1cccc(C(Br)CBr)c1 | addition of bromine to the C=C bond | -113 | -62 |
| C=Cc1cccc(NCBr)c1 + water, O -> CC(O)c1cccc(NCBr)c1 | addition of water to the C=C bond | -42 | 6 |
| OCCc1cccn1B(O)O + methane, C -> CCc1cccn1B(O)O + methanol, CO | exchange of groups with methane | 52 | 39 |
| OCCc1cccn1B(O)O + chlorine, ClCl -> OCC(Cl)c1cccn1B(O)O + hydrogen chloride, Cl | chlorination of a saturated carbon | -117 | -115 |
| OCCc1cccn1B(O)O + nitric acid, O[N+](=O)[O-] -> O=[N+]([O-])c1ccc(CCO)n1B(O)O + water, O | nitration of the aromatic ring with nitric acid | -92 | -90 |
| OCCc1cccn1B(O)O + chlorine, ClCl -> OCCc1ccc(Cl)n1B(O)O + hydrogen chloride, Cl | chlorination of the aromatic ring | -99 | -97 |